Computed electron affinities of radicals (isolated molecules, 298.15 K, machine-learned potential, ±0.5 kcal/mol):

{"radical": "[CH2]S(=O)(=O)Cc1cccs1", "anion": "[CH2-]S(=O)(=O)Cc1cccs1", "electron_affinity_kcal_per_mol": 55.7}
{"radical": "CS(=O)(=O)[CH]c1cccs1", "anion": "CS(=O)(=O)[CH-]c1cccs1", "electron_affinity_kcal_per_mol": 50.4}